Bonds broken and formed (computed, gas phase, 298.15 K, bond dissociation enthalpies in kJ/mol, machine-learned potential, ±2 kJ/mol):

CC(C)CC(C)CCN + S (hydrogen sulfide) → CC(C)S + CC(C)CCN: ΔH 10.6 kJ/mol
  broken: C-C in CC(C)CC(C)CCN 363.9, S-H in S (hydrogen sulfide) 380.5
  formed: C-S in CC(C)S 308.3, C-H in CC(C)CCN 425.5

ONc1ccccc1F + CCl (chloromethane) → C (methane) + ONc1cc(Cl)ccc1F: ΔH -19.4 kJ/mol
  broken: H-C in ONc1ccccc1F 474.3, C-Cl in CCl (chloromethane) 349.7
  formed: H-C in C (methane) 438.0, C-Cl in ONc1cc(Cl)ccc1F 405.4